# Computed tautomeric equilibria (gas phase, 298.15 K, ±0.5 kcal/mol)

tautomer A: tautomer B, ΔH (A to B) (kcal/mol), ΔG (A to B) (kcal/mol)
- NC1CCCC(=[N+]([O-])O)N1: NC1CCCC([N+](=O)[O-])N1, -9.7, -9.2
- NCC1CCCC(=C(O)O)N1: NCC1CCCC(C(=O)O)N1, -21.8, -21.4
- NCC1CCCC(=CO)N1: NCC1CCCC(C=O)N1, -5.1, -5.6
- NCC1CCCC(=[N+]([O-])O)N1: NCC1CCCC([N+](=O)[O-])N1, -10.7, -10.0
- OC(O)=C1CCCC(Br)N1: O=C(O)C1CCCC(Br)N1, -24.3, -24.1
- OC(O)=C1CCCC(C2CC2)N1: O=C(O)C1CCCC(C2CC2)N1, -25.4, -24.7